# Reaction enthalpies from bond strengths (calculated, gas phase, 298.15 K, bond dissociation enthalpies in kcal/mol, from a machine-learned potential, ±0.6 kcal/mol)

COCC(C(=O)NCC(=O)OC)[N+](=O)[O-] + ClCl (chlorine) -> COCC(Cl)(C(=O)NCC(=O)OC)[N+](=O)[O-] + Cl (hydrogen chloride)
Broken: C-H in COCC(C(=O)NCC(=O)OC)[N+](=O)[O-] 96.2, Cl-Cl in ClCl (chlorine) 57.8
Formed: C-Cl in COCC(Cl)(C(=O)NCC(=O)OC)[N+](=O)[O-] 73.3, H-Cl in Cl (hydrogen chloride) 103.0
ΔH = 154.0 - 176.3 = -22.3 kcal/mol